Bonds broken and formed, calculated (gas phase, 298.15 K, bond dissociation enthalpies in kJ/mol, machine-learned potential, ±3 kJ/mol)

O=C(Cc1ccc(F)cc1)C(=O)Cc1ccco1 + O → Oc1ccco1 + CC(=O)C(=O)Cc1ccc(F)cc1; broken C-C in O=C(Cc1ccc(F)cc1)C(=O)Cc1ccco1 442.5, O-H in O 496.4; formed C-O in Oc1ccco1 493.6, C-H in CC(=O)C(=O)Cc1ccc(F)cc1 398.2; ΔH 938.9 - 891.8 = 47.1 kJ/mol

O=C(Cc1cccs1)C(=O)CC1CO1 + OO → O=C(O)C(=O)CC1CO1 + OCc1cccs1; broken C-C in O=C(Cc1cccs1)C(=O)CC1CO1 289.5, O-O in OO 209.5; formed C-O in O=C(O)C(=O)CC1CO1 453.0, C-O in OCc1cccs1 329.6; ΔH 499.0 - 782.6 = -283.6 kJ/mol